Tautomers (computed, gas phase, 298.15 K, from a machine-learned potential, ±0.017 eV)

tautomer A: tautomer B; ΔH (A to B) (eV); ΔG (A to B) (eV)
COc1nn[nH]n1: COc1nnn[nH]1; 0.012; 0.006
C=C(O)C1C=COC1: CC(=O)C1C=COC1; -0.483; -0.515
CC(O)=C1C=COC1: CC(=O)C1C=COC1; -0.271; -0.274
C=CCN=C(O)NCS: C=CCNC(=O)NCS; -0.670; -0.708
C=CCNC(O)=NCS: C=CCNC(=O)NCS; -0.680; -0.688
C=C(O)C(O)=CCCO: CC(=O)C(=O)CCCO; -0.680; -0.735
CC(O)=C(O)C=CCO: CC(=O)C(=O)CCCO; -0.723; -0.735
C=C(O)C(=O)CCCO: CC(=O)C(=O)CCCO; -0.213; -0.271
CC(=O)C(O)=CCCO: CC(=O)C(=O)CCCO; -0.091; -0.145
CN(CBr)C(O)C=N: CN(CBr)C(=O)CN; -0.777; -0.823
CN(CBr)C(O)=CN: CN(CBr)C(=O)CN; -0.715; -0.768
COC(O)=CC(F)F: COC(=O)CC(F)F; -1.018; -1.020